Computed bonds broken and formed (isolated molecules, 298.15 K, bond dissociation enthalpies in kJ/mol, machine-learned potential, ±2 kJ/mol)

O=C(C=CC(O)[N+](=O)[O-])CO + C -> CC=CC(=O)CO + O=[N+]([O-])CO; broken C-C in O=C(C=CC(O)[N+](=O)[O-])CO 369, C-H in C 438; formed C-C in CC=CC(=O)CO 430, C-H in O=[N+]([O-])CO 364; ΔH 807 - 794 = 13 kJ/mol